Isomers, computed (gas phase, 298.15 K):

C12H19N9O3 (±1 kcal/mol)

| isomer | relative enthalpy (kcal/mol) |
| --- | --- |
| CC#CN(CNC(=O)N[C@H]1NC[C@H](NC(C)=O)CO1)c1nnn[nH]1 | 0.0 |
| CCc1nc(N(C/C=N\O)[C@H](N)CC(=O)n2ncnn2)cn1CO | 21.7 |

C12H20N5O3P (±0.3 kcal/mol)

| isomer | relative enthalpy (kcal/mol) |
| --- | --- |
| COc1nnn(/C(=N/[C@H]2C[C@@]2(C)/C=N/O)P(C)C)c1OC | 0.0 |
| COc1nnn(/C(=N/[C@H]2C[C@]2(C)/C=N/O)P(C)C)c1OC | 0.9 |
| COc1nnn(/C(=N/[C@H]2C[C@@]2(C)/C=N\O)P(C)C)c1OC | 2.3 |
| COc1nnn(/C(=N/[C@H]2C[C@]2(C)/C=N\O)P(C)C)c1OC | 2.9 |

C6H9NO2 (±0.19 kcal/mol)

| isomer | relative enthalpy (kcal/mol) |
| --- | --- |
| O=[N+]([O-])C/C=C\C1CC1 | 0.0 |
| O=[N+]([O-])C/C=C/C1CC1 | 0.1 |